# Bond dissociation enthalpies (calculated, gas phase, 298.15 K, machine-learned potential, ±0.5 kcal/mol)

## NC1CSC(C(=O)O)C1

{"bond": "C-O", "radicals_formed": "NC1CSC([C]=O)C1 + hydroxyl radical, [OH]", "bond_dissociation_enthalpy_kcal_per_mol": 109.8}
{"bond": "O-H", "radicals_formed": "NC1CSC(C([O])=O)C1 + hydrogen atom, [H]", "bond_dissociation_enthalpy_kcal_per_mol": 104.5}
{"bond": "N-H", "radicals_formed": "[NH]C1CSC(C(=O)O)C1 + hydrogen atom, [H]", "bond_dissociation_enthalpy_kcal_per_mol": 100.7}
{"bond": "C-H", "radicals_formed": "NC1[CH]C(C(=O)O)SC1 + hydrogen atom, [H]", "bond_dissociation_enthalpy_kcal_per_mol": 99.1}
{"bond": "C-H", "radicals_formed": "NC1[CH]SC(C(=O)O)C1 + hydrogen atom, [H]", "bond_dissociation_enthalpy_kcal_per_mol": 93.8}
{"bond": "C-H", "radicals_formed": "N[C]1CSC(C(=O)O)C1 + hydrogen atom, [H]", "bond_dissociation_enthalpy_kcal_per_mol": 92.5}
{"bond": "C-N", "radicals_formed": "amino radical, [NH2] + O=C(O)C1C[CH]CS1", "bond_dissociation_enthalpy_kcal_per_mol": 85.4}
{"bond": "C-C", "radicals_formed": "NC1C[CH]SC1 + O=[C]O", "bond_dissociation_enthalpy_kcal_per_mol": 82.5}
{"bond": "C-H", "radicals_formed": "NC1CS[C](C(=O)O)C1 + hydrogen atom, [H]", "bond_dissociation_enthalpy_kcal_per_mol": 82.3}

## NCc1cccc(N)n1

{"bond": "C-H", "radicals_formed": "NCc1[c]ccc(N)n1 + hydrogen atom, [H]", "bond_dissociation_enthalpy_kcal_per_mol": 114.3}
{"bond": "C-H", "radicals_formed": "NCc1cc[c]c(N)n1 + hydrogen atom, [H]", "bond_dissociation_enthalpy_kcal_per_mol": 113.3}
{"bond": "C-H", "radicals_formed": "NCc1c[c]cc(N)n1 + hydrogen atom, [H]", "bond_dissociation_enthalpy_kcal_per_mol": 111.8}
{"bond": "C-N", "radicals_formed": "NCc1ccc[c]n1 + amino radical, [NH2]", "bond_dissociation_enthalpy_kcal_per_mol": 104.9}
{"bond": "N-H", "radicals_formed": "[NH]Cc1cccc(N)n1 + hydrogen atom, [H]", "bond_dissociation_enthalpy_kcal_per_mol": 99.9}
{"bond": "N-H", "radicals_formed": "[NH]c1cccc(CN)n1 + hydrogen atom, [H]", "bond_dissociation_enthalpy_kcal_per_mol": 94.8}
{"bond": "C-C", "radicals_formed": "[CH2]N + Nc1ccc[c]n1", "bond_dissociation_enthalpy_kcal_per_mol": 92.6}
{"bond": "C-H", "radicals_formed": "N[CH]c1cccc(N)n1 + hydrogen atom, [H]", "bond_dissociation_enthalpy_kcal_per_mol": 77.1}
{"bond": "C-N", "radicals_formed": "amino radical, [NH2] + [CH2]c1cccc(N)n1", "bond_dissociation_enthalpy_kcal_per_mol": 74.6}

## C=CC(O)NC(C)=O

{"bond": "C-H", "radicals_formed": "[CH]=CC(O)NC(C)=O + hydrogen atom, [H]", "bond_dissociation_enthalpy_kcal_per_mol": 112.1}
{"bond": "C-H", "radicals_formed": "C=[C]C(O)NC(C)=O + hydrogen atom, [H]", "bond_dissociation_enthalpy_kcal_per_mol": 110.6}
{"bond": "O-H", "radicals_formed": "C=CC([O])NC(C)=O + hydrogen atom, [H]", "bond_dissociation_enthalpy_kcal_per_mol": 109.3}
{"bond": "N-H", "radicals_formed": "C=CC(O)[N]C(C)=O + hydrogen atom, [H]", "bond_dissociation_enthalpy_kcal_per_mol": 109.3}
{"bond": "C-H", "radicals_formed": "[CH2]C(=O)NC(O)C=C + hydrogen atom, [H]", "bond_dissociation_enthalpy_kcal_per_mol": 100.6}
{"bond": "C-N", "radicals_formed": "C=CC([NH])O + acetyl radical, C[C]=O", "bond_dissociation_enthalpy_kcal_per_mol": 98.3}
{"bond": "C-C", "radicals_formed": "vinyl radical, [CH]=C + CC(=O)N[CH]O", "bond_dissociation_enthalpy_kcal_per_mol": 95.1}
{"bond": "C-C", "radicals_formed": "C=CC(O)N[C]=O + methyl radical, [CH3]", "bond_dissociation_enthalpy_kcal_per_mol": 89.7}
{"bond": "C-N", "radicals_formed": "C=C[CH]O + CC([NH])=O", "bond_dissociation_enthalpy_kcal_per_mol": 82.3}
{"bond": "C-O", "radicals_formed": "C=C[CH]NC(C)=O + hydroxyl radical, [OH]", "bond_dissociation_enthalpy_kcal_per_mol": 80.7}
{"bond": "C-H", "radicals_formed": "C=C[C](O)NC(C)=O + hydrogen atom, [H]", "bond_dissociation_enthalpy_kcal_per_mol": 78.1}

## NC(=O)C=CCC1CC1

{"bond": "N-H", "radicals_formed": "[NH]C(=O)C=CCC1CC1 + hydrogen atom, [H]", "bond_dissociation_enthalpy_kcal_per_mol": 111.3}
{"bond": "C-H", "radicals_formed": "NC(=O)[C]=CCC1CC1 + hydrogen atom, [H]", "bond_dissociation_enthalpy_kcal_per_mol": 110.2}
{"bond": "C-H", "radicals_formed": "NC(=O)C=CCC1[CH]C1 + hydrogen atom, [H]", "bond_dissociation_enthalpy_kcal_per_mol": 108.8}
{"bond": "C-H", "radicals_formed": "NC(=O)C=[C]CC1CC1 + hydrogen atom, [H]", "bond_dissociation_enthalpy_kcal_per_mol": 107.9}
{"bond": "C-H", "radicals_formed": "NC(=O)C=CC[C]1CC1 + hydrogen atom, [H]", "bond_dissociation_enthalpy_kcal_per_mol": 106.5}
{"bond": "C-C", "radicals_formed": "N[C]=O + [CH]=CCC1CC1", "bond_dissociation_enthalpy_kcal_per_mol": 100.2}
{"bond": "C-C", "radicals_formed": "[CH]=CC(N)=O + [CH2]C1CC1", "bond_dissociation_enthalpy_kcal_per_mol": 99.0}
{"bond": "C-N", "radicals_formed": "amino radical, [NH2] + O=[C]C=CCC1CC1", "bond_dissociation_enthalpy_kcal_per_mol": 97.6}
{"bond": "C-C", "radicals_formed": "[CH2]C=CC(N)=O + [CH]1CC1", "bond_dissociation_enthalpy_kcal_per_mol": 82.5}
{"bond": "C-H", "radicals_formed": "NC(=O)C=C[CH]C1CC1 + hydrogen atom, [H]", "bond_dissociation_enthalpy_kcal_per_mol": 81.6}

## CC(C)(O)C#N

{"bond": "C-C", "radicals_formed": "C[C](C)O + [C]#N", "bond_dissociation_enthalpy_kcal_per_mol": 113.2}
{"bond": "O-H", "radicals_formed": "CC(C)([O])C#N + hydrogen atom, [H]", "bond_dissociation_enthalpy_kcal_per_mol": 107.9}
{"bond": "C-H", "radicals_formed": "[CH2]C(C)(O)C#N + hydrogen atom, [H]", "bond_dissociation_enthalpy_kcal_per_mol": 103.5}
{"bond": "C-O", "radicals_formed": "C[C](C)C#N + hydroxyl radical, [OH]", "bond_dissociation_enthalpy_kcal_per_mol": 84.9}
{"bond": "C-C", "radicals_formed": "methyl radical, [CH3] + C[C](O)C#N", "bond_dissociation_enthalpy_kcal_per_mol": 77.8}